## Torsional energies of C#CCc1ccccn1, computed (gas phase, the rest relaxed at each angle, atoms numbered as in the SMILES, hydrogens last, ±0.4 kJ/mol)

C2-C3-C4-C5 angle (degrees): torsional energy (kJ/mol)
-150: 11.3
-120: 8.1
-90: 6.1
-60: 4.3
-30: 1.4
0: 0.0
30: 1.4
60: 4.3
90: 6.1
120: 8.1
150: 11.3
180: 13.2